## Heats of reaction, computed (isolated molecules, 298.15 K, machine-learned potential, ±2 kJ/mol)

reaction                                           reaction enthalpy (kJ/mol)  Gibbs energy of reaction (kJ/mol)
CSCC(N)CCl ⇌ C=C(N)CSC + Cl                        32.2                        -12.0
CSCC(N)CF + ClCl ⇌ CSC(Cl)C(N)CF + Cl              -120.8                      -118.6
CSCC(N)CN + ClCl ⇌ CSC(Cl)C(N)CN + Cl              -125.4                      -121.7
CSCC(N)CS + C ⇌ CCSC + NCCS                        29.6                        19.4
CSCC(N)CSC + ClCl ⇌ CSCC(N)C(Cl)SC + Cl            -126.1                      -122.7
CSCC(N)C[N+](=O)[O-] + 3 [H][H] ⇌ CSCC(N)CN + 2 O  -433.7                      -419.4
N#CCC(N)CBr + Cl ⇌ N#CCC(N)CCl + Br                9.3                         8.8
N#CCC(N)CC(=O)O + C ⇌ CCC#N + NCCC(=O)O            23.1                        13.2
N#CCC(N)CC(N)=O + O ⇌ NC(=O)CC(N)CC(N)=O           -78.1                       -28.9
N#CCC(N)CCl + C ⇌ CCC#N + NCCCl                    23.1                        13.5
NC(=O)CC(N)CC=O + CN ⇌ CN=CCC(N)CC(N)=O + O        -23.3                       -17.3
NC(=O)CC(N)CCO + O ⇌ N + NC(CCO)CC(=O)O            8.5                         10.7